Geometry, calculated (isolated molecules, Å, at the energy minimum)

CC(C)(C)c1cccc(C(=O)OCC=O)c1, C13H16O3

32
CC(C)(C)c1cccc(C(=O)OCC=O)c1 C13H16O3
H -0.468 1.730 2.976
H -0.984 3.021 -0.520
C -1.715 1.250 -1.455
C 0.677 3.516 1.245
H 2.581 2.030 -0.056
C -0.775 -0.813 -0.690
O 0.060 -2.940 0.013
C 0.023 -0.115 0.211
H 1.218 2.021 3.424
C -1.652 -0.132 -1.534
H -2.389 1.797 -2.099
H 0.722 -3.975 -2.478
H -2.269 -0.678 -2.231
H -1.556 -4.712 -0.718
C -1.340 -4.284 -1.695
C -0.028 1.278 0.297
H 0.727 0.443 2.809
H 2.998 2.211 1.653
H 0.687 -0.689 0.842
H 1.342 3.987 1.969
H 2.548 0.628 1.016
O -1.423 -2.861 -1.664
H 0.912 3.924 0.262
H -0.345 3.795 1.501
H -2.092 -4.605 -2.412
C 2.339 1.696 0.953
O 0.303 -5.931 -2.197
C -0.650 -2.290 -0.716
C 0.019 -4.763 -2.155
C -0.912 1.945 -0.552
C 0.567 1.516 2.709
C 0.875 2.003 1.289

Rotational constants (GHz): 1.193, 0.238, 0.212

ON[C@@H]1CCCCSCN1, C6H14N2OS

24
ON[C@@H]1CCCCSCN1 C6H14N2OS
H 1.168 1.410 -2.118
C 0.803 1.357 -1.093
H 0.029 -0.047 1.730
H 1.360 -3.049 0.130
H -1.002 0.978 -1.869
N -1.391 1.827 0.813
C 1.939 -1.127 -0.555
C -1.240 0.566 0.094
C -0.331 -1.803 0.521
H -0.724 -2.610 1.141
H -2.237 0.282 -0.245
H 1.620 -1.892 1.419
H -0.776 -1.923 -0.469
H 2.960 -1.492 -0.660
H -0.471 2.115 1.135
H 0.706 2.382 -0.721
O -1.759 2.841 -0.139
H 1.471 -1.142 -1.539
C -0.776 -0.466 1.126
H -2.558 3.205 0.247
S 2.084 0.611 -0.053
C 1.179 -2.011 0.426
N -0.435 0.610 -1.118
H -1.620 -0.623 1.798

Rotational constants (GHz): 1.720, 0.908, 0.697

CO[C@@]1(C#N)N[C@@H](C)[C@H]1/C=C/Cl, C8H11ClN2O

23
CO[C@@]1(C#N)N[C@@H](C)[C@H]1/C=C/Cl C8H11ClN2O
C -2.205 1.004 -0.907
H -2.216 1.445 0.087
C 0.902 -2.020 2.036
H -2.121 1.803 -1.643
C 0.491 1.637 0.233
N -0.967 -1.000 0.010
H -3.154 0.494 -1.066
H 1.386 -1.849 2.991
Cl 1.360 4.066 0.977
N 1.618 -2.723 -1.509
H -1.063 -0.408 -2.054
H -0.162 -2.203 2.193
C 1.146 -1.918 -0.825
H -0.059 1.604 1.163
C 1.238 2.696 -0.062
C -1.062 0.033 -1.054
H -1.345 -1.912 -0.213
C 0.492 -0.890 0.028
C 0.387 0.480 -0.695
H 1.825 2.782 -0.964
H 1.056 0.597 -1.543
H 1.359 -2.881 1.544
O 1.093 -0.837 1.272

Rotational constants (GHz): 1.170, 0.460, 0.403

CO[C@@]1(C#N)N[C@@H](C)[C@H]1/C=C\Cl, C8H11ClN2O

23
CO[C@@]1(C#N)N[C@@H](C)[C@H]1/C=C\Cl C8H11ClN2O
H -0.604 2.676 1.541
C 0.661 -1.993 1.318
H 1.506 1.013 1.440
C -1.231 -0.999 -0.772
H -1.842 3.357 0.461
H 1.303 -2.030 2.198
C -0.857 2.906 0.505
H -2.596 -2.520 -1.354
C 1.040 -0.823 0.449
H -0.121 3.597 0.087
H -0.372 -1.906 1.647
H 0.632 -0.633 -1.741
N 2.158 2.352 -1.528
C 0.264 1.002 -0.270
O -0.927 1.711 -0.263
N 0.731 0.512 1.025
C 0.153 -0.455 -0.782
C 1.313 1.768 -0.996
C -1.592 -2.129 -1.374
Cl -0.484 -3.121 -2.256
H -1.995 -0.455 -0.234
H 0.778 -2.927 0.768
H 2.082 -0.902 0.130

Rotational constants (GHz): 1.287, 0.480, 0.470